**Calculated heats of reaction (isolated molecules, 298.15 K, ±0.9 kcal/mol)**

reaction: type | heat of reaction (kcal/mol) | ΔG (kcal/mol)
NC(=O)c1cccc2cc(-c3ccccc3)[nH]c12 + O[N+](=O)[O-] → NC(=O)c1c([N+](=O)[O-])ccc2cc(-c3ccccc3)[nH]c12 + O: nitration of the aromatic ring with nitric acid | -25.1 | -23.1
NC(=O)c1cccc2cc(-c3ccccc3)[nH]c12 + ClCl → NC(=O)c1cc(Cl)cc2cc(-c3ccccc3)[nH]c12 + Cl: chlorination of the aromatic ring | -29.0 | -28.4
NC(=O)c1cccc2cc(-c3ccccc3)[nH]c12 + ClCl → NC(=O)c1ccc(Cl)c2cc(-c3ccccc3)[nH]c12 + Cl: chlorination of the aromatic ring | -30.3 | -29.8
NC(=O)c1cccc2cc(-c3ccccc3)[nH]c12 + O → N + O=C(O)c1cccc2cc(-c3ccccc3)[nH]c12: hydrolysis of the C(=O)-N bond | 0.5 | 0.9
C=CN1CCC(C(=O)O)C1 + Cl → CC(Cl)N1CCC(C(=O)O)C1: addition of hydrogen chloride to the C=C bond | -17.4 | -6.4
C=CN1CCC(C(=O)O)C1 → C=CN1CCCC1 + O=C=O: loss of carbon dioxide | -5.8 | -16.7
C=CN1CCC(C(=O)O)C1 + CO → C=CN1CCC(C(=O)OC)C1 + O: esterification with methanol | -5.1 | -3.7
C=CN1CCC(C(=O)O)C1 + Cl → O=C(O)C1CCN(CCCl)C1: addition of hydrogen chloride to the C=C bond | -9.4 | 2.1
C=CC=C(C(=O)CC(C)=O)c1ccccc1 + ClCl → C=CC=C(C(=O)CC(C)=O)c1cccc(Cl)c1 + Cl: chlorination of the aromatic ring | -29.1 | -28.4
C=CC=C(C(=O)CC(C)=O)c1ccccc1 + C#N → C=CC=C(c1ccccc1)C(O)(C#N)CC(C)=O: addition of hydrogen cyanide to the carbonyl group | -10.1 | 1.5
C=CC=C(C(=O)CC(C)=O)c1ccccc1 + C=C → CC(=O)CC(=O)C1(c2ccccc2)C=CCCC1: Diels-Alder reaction with ethylene | -36.2 | -22.3
C=CC=C(C(=O)CC(C)=O)c1ccccc1 + O → C=CC=C(c1ccccc1)C(O)(O)CC(C)=O: hydration of the carbonyl group | -5.6 | 6.3